Calculated enthalpies of isomers (gas phase, 298.15 K)

C5H6F6N2O (±1 kJ/mol):

| isomer | enthalpy above the lowest of these (kJ/mol) |
| --- | --- |
| CN[C@H]1[C@H](OC(F)(F)F)[N@]1C(F)(F)F | 17 |
| CN[C@H]1[C@@H](OC(F)(F)F)[N@]1C(F)(F)F | 0 |
| CN[C@H]1[C@H](OC(F)(F)F)[N@@]1C(F)(F)F | 12 |
| CN[C@H]1[C@@H](OC(F)(F)F)[N@@]1C(F)(F)F | 0 |

C17H26N3OP (±1.3 kJ/mol):

| isomer | enthalpy above the lowest of these (kJ/mol) |
| --- | --- |
| Cc1ccc(P(C)C)cc1/C=C/[C@H]1CNC[C@H](N)[C@@H]1/C=N/O | 0 |
| Cc1ccc(P(C)C)cc1/C=C\[C@H]1CNC[C@H](N)[C@H]1/C=N\O | 5 |
| Cc1ccc(P(C)C)cc1/C=C/[C@H]1CNC[C@H](N)[C@H]1/C=N/O | 15 |
| Cc1ccc(P(C)C)cc1/C=C\[C@H]1CNC[C@H](N)[C@H]1/C=N/O | 13 |

C8H10O4 (±0.9 kJ/mol):

| isomer | enthalpy above the lowest of these (kJ/mol) |
| --- | --- |
| C=C(CO/C=C/C(C)=O)C(=O)O | 0 |
| C=C(CO/C=C\C(C)=O)C(=O)O | 11 |

C6H11NO2S (±0.8 kJ/mol):

| isomer | enthalpy above the lowest of these (kJ/mol) |
| --- | --- |
| C#CCC[C@](N)(O)[S@@](C)=O | 0 |
| C#CCC[C@](N)(O)[S@](C)=O | 0 |

C8H12O3 (±0.9 kJ/mol):

| isomer | enthalpy above the lowest of these (kJ/mol) |
| --- | --- |
| CC(=O)/C=C\[C@H](O)CC(C)=O | 3 |
| CC(=O)/C=C/[C@H](O)CC(C)=O | 0 |

C6H9F3NO3P (±1 kJ/mol):

| isomer | enthalpy above the lowest of these (kJ/mol) |
| --- | --- |
| CP(C)CC(=O)O/N=C\OC(F)(F)F | 0 |
| CP(C)CC(=O)O/N=C/OC(F)(F)F | 7 |

C4H6OSi (±0.7 kJ/mol):

| isomer | enthalpy above the lowest of these (kJ/mol) |
| --- | --- |
| O=C=C/C=C/[SiH3] | 0 |
| O=C=C/C=C\[SiH3] | 5 |

C11H16O4 (±1 kJ/mol):

| isomer | enthalpy above the lowest of these (kJ/mol) |
| --- | --- |
| COC[C@H](O)[C@H](O)c1ccc(OC)cc1 | 0 |
| COC[C@H](O)[C@@H](O)c1ccc(OC)cc1 | 0 |